**Proton affinities (computed, gas phase, 298.15 K, machine-learned potential, ±0.02 eV)**

CC(=O)C(N)C(=O)OCN(C)C

ion formed	atom	proton affinity (eV)
CC(=O)C(N)C(=O)OC[NH+](C)C	N	9.987

CC(=O)C(N)C(=O)OCO

ion formed	atom	proton affinity (eV)
CC(=O)C([NH3+])C(=O)OCO	N	9.521